# Calculated conformers of O=C[C@@H]1CCC[C@@H](NC[C@@H]2CC[C@H](CCO)C2)C1 (gas phase, atoms numbered as in the SMILES, hydrogens last, machine-learned potential, ±0.4 kJ/mol)

conformer: shape | ΔE (kJ/mol)
1: O1-C2-C3-C4 -9°; C6-C7-N8-C9 -71°; C7-N8-C9-C10 -172°; N8-C9-C10-C11 -177°; C12-C13-C14-C15 174°; C2 on C3 axial; N8 on C7 equatorial | 0.0
2: O1-C2-C3-C4 134°; C6-C7-N8-C9 -169°; C7-N8-C9-C10 177°; N8-C9-C10-C11 -175°; C12-C13-C14-C15 64°; C2 on C3 axial; N8 on C7 equatorial | 0.3
3: O1-C2-C3-C4 131°; C6-C7-N8-C9 -67°; C7-N8-C9-C10 -178°; N8-C9-C10-C11 178°; C12-C13-C14-C15 -178°; C2 on C3 axial; N8 on C7 equatorial | 1.1
4: O1-C2-C3-C4 -9°; C6-C7-N8-C9 -69°; C7-N8-C9-C10 -168°; N8-C9-C10-C11 -61°; C12-C13-C14-C15 171°; C2 on C3 axial; N8 on C7 equatorial | 2.1